**Vibrations, computed (isolated molecules, harmonic)**

O/N=C\c1cncc(F)c1, C6H5FN2O:

Vibrational wavenumbers, cm⁻¹: 43, 162, 179, 242, 298, 398, 433, 456, 479, 512, 542, 637, 702, 716, 814, 894, 923, 938, 939, 965, 1010, 1042, 1153, 1199, 1257, 1290, 1337, 1359, 1400, 1462, 1500, 1620, 1641, 1692, 3168, 3176, 3196, 3271, 3839
Zero-point energy: 280.4 kJ/mol
Entropy at 298.15 K (vibrations below 60 cm^-1 counted as 60): 375.3 J/(mol K)
Rotational constants (GHz): 2.399, 0.970, 0.691

O/N=C\c1cncc(OCc2ccccc2)n1, C12H11N3O2:

Vibrational wavenumbers, cm⁻¹: 22, 30, 60, 74, 125, 150, 174, 202, 244, 304, 353, 372, 411, 439, 457, 504, 507, 511, 596, 626, 648, 681, 702, 713, 737, 754, 778, 827, 837, 864, 870, 902, 930, 942, 966, 993, 1006, 1010, 1018, 1024, 1030, 1050, 1088, 1108, 1174, 1175, 1199, 1221, 1239, 1262, 1287, 1326, 1344, 1360, 1375, 1401, 1449, 1478, 1490, 1505, 1535, 1563, 1584, 1621, 1636, 1645, 1656, 3069, 3126, 3174, 3180, 3185, 3190, 3197, 3200, 3201, 3211, 3428
Zero-point energy: 570.2 kJ/mol
Entropy at 298.15 K (vibrations below 60 cm^-1 counted as 60): 492.1 J/(mol K)
Rotational constants (GHz): 0.688, 0.383, 0.295

O/N=C\c1cncc2c1NCCC2, C9H11N3O:

Vibrational wavenumbers, cm⁻¹: 70, 89, 104, 179, 205, 255, 294, 315, 387, 425, 435, 457, 488, 516, 563, 578, 607, 640, 700, 758, 803, 849, 881, 898, 907, 909, 932, 950, 980, 1016, 1079, 1107, 1127, 1178, 1206, 1228, 1268, 1272, 1306, 1310, 1342, 1344, 1372, 1374, 1383, 1401, 1455, 1485, 1494, 1498, 1523, 1562, 1630, 1644, 1693, 2988, 3026, 3049, 3084, 3091, 3105, 3148, 3151, 3162, 3576, 3839
Zero-point energy: 518.5 kJ/mol
Entropy at 298.15 K (vibrations below 60 cm^-1 counted as 60): 425.6 J/(mol K)
Rotational constants (GHz): 1.115, 0.792, 0.491

O/N=C\c1cncc2cnccc12, C9H7N3O:

Vibrational wavenumbers, cm⁻¹: 38, 105, 164, 180, 200, 263, 369, 406, 432, 454, 460, 511, 529, 569, 619, 664, 712, 799, 807, 829, 857, 890, 908, 924, 948, 960, 987, 1001, 1057, 1076, 1137, 1208, 1240, 1287, 1300, 1347, 1359, 1385, 1398, 1416, 1449, 1464, 1529, 1603, 1624, 1661, 1690, 3152, 3156, 3178, 3188, 3214, 3232, 3838
Zero-point energy: 393.4 kJ/mol
Entropy at 298.15 K (vibrations below 60 cm^-1 counted as 60): 410.3 J/(mol K)
Rotational constants (GHz): 1.590, 0.611, 0.452

O/N=C/c1cncc2ncnc(B(O)O)c12, C8H7BN4O3:

Vibrational wavenumbers, cm⁻¹: 38, 47, 82, 123, 149, 187, 207, 224, 277, 296, 322, 364, 415, 428, 474, 474, 493, 535, 544, 561, 587, 616, 666, 710, 724, 735, 811, 837, 865, 923, 956, 970, 979, 985, 998, 1024, 1058, 1072, 1147, 1181, 1220, 1279, 1296, 1309, 1338, 1360, 1409, 1420, 1449, 1470, 1478, 1508, 1576, 1598, 1624, 1678, 3162, 3182, 3197, 3205, 3746, 3839, 3849
Zero-point energy: 426.3 kJ/mol
Entropy at 298.15 K (vibrations below 60 cm^-1 counted as 60): 477.1 J/(mol K)
Rotational constants (GHz): 0.655, 0.534, 0.300

O/N=C\c1cncc2ncnc(B(O)O)c12, C8H7BN4O3:

Vibrational wavenumbers, cm⁻¹: 51, 70, 92, 127, 148, 174, 212, 224, 256, 291, 352, 389, 452, 460, 465, 493, 519, 532, 568, 572, 582, 627, 634, 668, 708, 758, 823, 839, 851, 891, 928, 932, 971, 985, 992, 1028, 1056, 1064, 1138, 1186, 1221, 1278, 1295, 1329, 1346, 1370, 1380, 1418, 1438, 1461, 1471, 1515, 1582, 1602, 1627, 1696, 3174, 3181, 3183, 3193, 3806, 3830, 3854
Zero-point energy: 426.8 kJ/mol
Entropy at 298.15 K (vibrations below 60 cm^-1 counted as 60): 471.9 J/(mol K)
Rotational constants (GHz): 0.778, 0.570, 0.374